**Conformers, computed (gas phase, atoms numbered as in the SMILES, hydrogens last, ±0.1 kcal/mol)**

FC(F)(F)[C@H]1CCC[C@@H]2CCSC[C@@H]21

{"conformer": "1", "shape": "F1-C2-C5-C6 171°", "energy_above_the_lowest_kcal_per_mol": 0.00}
{"conformer": "2", "shape": "F1-C2-C5-C6 -178°", "energy_above_the_lowest_kcal_per_mol": 0.88}
{"conformer": "3", "shape": "F1-C2-C5-C6 179°", "energy_above_the_lowest_kcal_per_mol": 2.30}
{"conformer": "4", "shape": "F1-C2-C5-C6 166°", "energy_above_the_lowest_kcal_per_mol": 3.33}

FC(F)(F)[C@H]1CCC[C@H]2N[C@H]21

{"conformer": "1", "shape": "F1-C2-C5-C6 180°", "energy_above_the_lowest_kcal_per_mol": 0.00}
{"conformer": "2", "shape": "F1-C2-C5-C6 69°", "energy_above_the_lowest_kcal_per_mol": 0.97}
{"conformer": "3", "shape": "F1-C2-C5-C6 179°", "energy_above_the_lowest_kcal_per_mol": 1.59}
{"conformer": "4", "shape": "F1-C2-C5-C6 176°", "energy_above_the_lowest_kcal_per_mol": 2.98}
{"conformer": "5", "shape": "F1-C2-C5-C6 -65°", "energy_above_the_lowest_kcal_per_mol": 5.23}

FC(F)(F)[C@H]1CCC[C@@H]2N[C@@H]12

{"conformer": "1", "shape": "F1-C2-C5-C6 178°", "energy_above_the_lowest_kcal_per_mol": 0.00}
{"conformer": "2", "shape": "F1-C2-C5-C6 178°", "energy_above_the_lowest_kcal_per_mol": 0.85}